Calculated tautomeric equilibria (isolated molecules, 298.15 K, ±3 kJ/mol)

tautomer A: tautomer B; ΔH (A to B) (kJ/mol); ΔG (A to B) (kJ/mol); B at equilibrium (%)
CSC=C(O)Nc1cccc(F)c1: CSCC(=O)Nc1cccc(F)c1; -85; -84; >99
CSCC(O)=Nc1cccc(F)c1: CSCC(=O)Nc1cccc(F)c1; -54; -55; >99
CSCC(O)=Nc1cccc(N)c1: CSCC(=O)Nc1cccc(N)c1; -56; -55; >99
CSC=C(O)Nc1cccc(N)c1: CSCC(=O)Nc1cccc(N)c1; -93; -92; >99
C=C(O)Nc1cccc(N=C(O)CSC)c1: CSCC(=O)Nc1cccc(NC(C)=O)c1; -159; -160; >99
CSCC(O)=Nc1cccc(NC(C)=O)c1: CSCC(=O)Nc1cccc(NC(C)=O)c1; -58; -58; >99
C=C(O)Nc1cccc(NC(=O)CSC)c1: CSCC(=O)Nc1cccc(NC(C)=O)c1; -104; -106; >99
CSCC(=O)Nc1cccc(N=C(C)O)c1: CSCC(=O)Nc1cccc(NC(C)=O)c1; -43; -45; >99
CSCC(=O)N=C1C=CCC(=O)C1: CSCC(=O)Nc1cccc(O)c1; -113; -110; >99
CSCC(O)=NC1=CC=CC(=O)C1: CSCC(=O)Nc1cccc(O)c1; -126; -122; >99
CSC=C(O)N=C1CC=CC(=O)C1: CSCC(=O)Nc1cccc(O)c1; -167; -164; >99
CSCC(=O)N=C1CC=CC(=O)C1: CSCC(=O)Nc1cccc(O)c1; -113; -109; >99
CSC=C(O)Nc1cccc(SC)c1: CSCC(=O)Nc1cccc(SC)c1; -86; -86; >99
CSCC(O)=Nc1cccc(SC)c1: CSCC(=O)Nc1cccc(SC)c1; -54; -54; >99
CSc1cccc(NC(O)=CBr)c1: CSc1cccc(NC(=O)CBr)c1; -97; -98; >99
CSc1cccc(N=C(O)CBr)c1: CSc1cccc(NC(=O)CBr)c1; -54; -56; >99
CSc1cccc(N=C(O)CC#N)c1: CSc1cccc(NC(=O)CC#N)c1; -51; -52; >99
CSc1cccc(NC(O)=CC#N)c1: CSc1cccc(NC(=O)CC#N)c1; -64; -64; >99
CSc1cccc(N=C(O)CC(=O)O)c1: CSc1cccc(NC(=O)CC(=O)O)c1; -52; -53; >99
CSc1cccc(NC(O)=CC(=O)O)c1: CSc1cccc(NC(=O)CC(=O)O)c1; -34; -38; >99
CSc1cccc(NC(=O)C=C(O)O)c1: CSc1cccc(NC(=O)CC(=O)O)c1; -38; -42; >99
CSc1cccc(N=C(O)C=C(O)O)c1: CSc1cccc(NC(=O)CC(=O)O)c1; -88; -93; >99
CSc1cccc(NC(=O)C=C(C)O)c1: CSc1cccc(NC(=O)CC(C)=O)c1; 3; 0; 52
C=C(O)C=C(O)Nc1cccc(SC)c1: CSc1cccc(NC(=O)CC(C)=O)c1; -129; -130; >99
C=C(O)CC(=O)Nc1cccc(SC)c1: CSc1cccc(NC(=O)CC(C)=O)c1; -48; -51; >99
CSc1cccc(NC(O)=CC(C)=O)c1: CSc1cccc(NC(=O)CC(C)=O)c1; -23; -25; >99
CSc1cccc(NC(O)=CC(=N)O)c1: CSc1cccc(NC(=O)CC(N)=O)c1; -103; -107; >99
CSc1cccc(NC(=O)CC(=N)O)c1: CSc1cccc(NC(=O)CC(N)=O)c1; -60; -61; >99
CSc1cccc(NC(=O)C=C(N)O)c1: CSc1cccc(NC(=O)CC(N)=O)c1; -35; -39; >99
CSc1cccc(N=C(O)CC(N)=O)c1: CSc1cccc(NC(=O)CC(N)=O)c1; -50; -53; >99
CSc1cccc(NC(O)=CCO)c1: CSc1cccc(NC(=O)CCO)c1; -101; -101; >99
CSc1cccc(N=C(O)CCO)c1: CSc1cccc(NC(=O)CCO)c1; -45; -46; >99
CSc1cccc(N=C(O)CCl)c1: CSc1cccc(NC(=O)CCl)c1; -55; -56; >99
CSc1cccc(NC(O)=CCl)c1: CSc1cccc(NC(=O)CCl)c1; -97; -97; >99